Computed proton affinities of OCCC=NCCl (gas phase, 298.15 K, ±0.4 kcal/mol)

{"ion_formed": "OCCC=[NH+]CCl", "atom": "N", "proton_affinity_kcal_per_mol": 220.7}